Calculated forces (±0.2 kcal/mol/Å), one bond to hydrogen stretched or pressed. Atoms in the order of the SMILES, hydrogens last

molecule,bond,relaxed length (Å),length (Å),"force on H, away from its neighbour (kcal/mol/Å)",energy above the relaxed shape (kcal/mol)
C=CCC[C@H](O)[C@@H](O)C(F)(F)F,C3–H16,1.094,1.421,-98.6,22.1
C#CCC(=S)OCO,C7–H12,1.083,0.952,153.5,8.8